Calculated dissociation curves (gas phase, molecules kept rigid in the shapes that they have in contact, zero with the same shapes far apart, ±0.1 kcal/mol)

CC#CCCBr and chlorobenzene (Clc1ccccc1), Br···Cl

distance (Å),interaction energy (kcal/mol)
3.62,-2.0
3.82,-4.1
4.02,-4.5
4.22,-4.3
4.42,-3.7
4.72,-2.8
5.02,-2.0
5.52,-1.1
6.02,-0.6
7.02,-0.2
8.02,-0.1
10.02,0.0

C/C=C/C=O and 2-pyridone (O=c1cccc[nH]1), O···H

distance (Å),interaction energy (kcal/mol)
1.48,-4.6
1.68,-10.3
1.88,-11.6
2.08,-10.9
2.28,-9.6
2.58,-7.5
2.88,-5.7
3.38,-3.7
3.88,-2.5
4.88,-1.3
5.88,-0.8
7.88,-0.3

ethanol (CCO) and butane (CCCC), C···C

distance (Å),interaction energy (kcal/mol)
3.30,-1.1
3.50,-2.3
3.70,-2.6
3.90,-2.5
4.10,-2.1
4.40,-1.6
4.70,-1.2
5.20,-0.7
5.70,-0.4
6.70,-0.2
7.70,-0.1
9.70,0.0

ethanol (CCO) and glyoxal (O=CC=O), O···C

distance (Å),interaction energy (kcal/mol)
2.29,-2.9
2.49,-5.6
2.69,-6.2
2.89,-5.8
3.09,-5.1
3.39,-3.9
3.69,-2.9
4.19,-1.8
4.69,-1.1
5.69,-0.5
6.69,-0.2
8.69,-0.1